**Bonds broken and formed (calculated, gas phase, 298.15 K, bond dissociation enthalpies in kcal/mol, machine-learned potential, ±0.5 kcal/mol)**

CSc1cc(S)no1 + CCl → C + Sc1cc(SCCl)on1: ΔH -1.4 kcal/mol
  broken: H-C in CSc1cc(S)no1 95.7, C-Cl in CCl 83.6
  formed: H-C in C 104.7, C-Cl in Sc1cc(SCCl)on1 76.0